Effects of one substituent, computed (isolated molecules, 298.15 K, ±0.02 eV):

Bond dissociation enthalpy

substituent      molecule                    product                         bond dissociation enthalpy (eV)
formyl           COC(=O)COC(=O)C(N)C=O       COC(=O)CO[C]=O + N[CH]C=O       3.005
vinyl            C=CC(N)C(=O)OCC(=O)OC       C=C[CH]N + COC(=O)CO[C]=O       3.151
cyano            COC(=O)COC(=O)C(N)C#N       COC(=O)CO[C]=O + N#C[CH]N       3.230
phenyl           COC(=O)COC(=O)C(N)c1ccccc1  COC(=O)CO[C]=O + N[CH]c1ccccc1  3.282
carbamoyl        COC(=O)COC(=O)C(N)C(N)=O    COC(=O)CO[C]=O + N[CH]C(N)=O    3.342
trifluoromethyl  COC(=O)COC(=O)C(N)C(F)(F)F  COC(=O)CO[C]=O + N[CH]C(F)(F)F  3.613
mercapto         COC(=O)COC(=O)C(N)S         COC(=O)CO[C]=O + N[CH]S         3.638
acetamido        COC(=O)COC(=O)C(N)NC(C)=O   COC(=O)CO[C]=O + CC(=O)N[CH]N   3.770
cyclopropyl      COC(=O)COC(=O)C(N)C1CC1     COC(=O)CO[C]=O + N[CH]C1CC1     3.784
amino            COC(=O)COC(=O)C(N)N         COC(=O)CO[C]=O + N[CH]N         3.806
aminomethyl      COC(=O)COC(=O)C(N)CN        COC(=O)CO[C]=O + N[CH]CN        3.808
methoxy          COC(=O)COC(=O)C(N)OC        COC(=O)CO[C]=O + CO[CH]N        3.829
tert-butyl       COC(=O)COC(=O)C(N)C(C)(C)C  COC(=O)CO[C]=O + CC(C)(C)[CH]N  3.830
H                COC(=O)COC(=O)CN            COC(=O)CO[C]=O + [CH2]N         3.839
isopropyl        COC(=O)COC(=O)C(N)C(C)C     COC(=O)CO[C]=O + CC(C)[CH]N     3.844
acetoxy          COC(=O)COC(=O)C(N)OC(C)=O   COC(=O)CO[C]=O + CC(=O)O[CH]N   3.871
hydroxy          COC(=O)COC(=O)C(N)O         COC(=O)CO[C]=O + N[CH]O         3.877
hydroxymethyl    COC(=O)COC(=O)C(N)CO        COC(=O)CO[C]=O + N[CH]CO        3.896
bromo            COC(=O)COC(=O)C(N)Br        COC(=O)CO[C]=O + N[CH]Br        3.897
fluoro           COC(=O)COC(=O)C(N)F         COC(=O)CO[C]=O + N[CH]F         3.943

substituent      molecule               product                     bond dissociation enthalpy (eV)
dimethylamino    COC(=O)NCN(C)C         C[O] + CN(C)CN[C]=O         4.277
cyclopropyl      COC(=O)NCC1CC1         C[O] + O=[C]NCC1CC1         4.305
H                CNC(=O)OC              CN[C]=O + C[O]              4.305
vinyl            C=CCNC(=O)OC           C=CCN[C]=O + C[O]           4.307
tert-butyl       COC(=O)NCC(C)(C)C      C[O] + CC(C)(C)CN[C]=O      4.308
phenyl           COC(=O)NCc1ccccc1      C[O] + O=[C]NCc1ccccc1      4.316
methylthio       COC(=O)NCSC            C[O] + CSCN[C]=O            4.319
acetyl           COC(=O)NCC(C)=O        C[O] + CC(=O)CN[C]=O        4.319
methoxycarbonyl  COC(=O)CNC(=O)OC       COC(=O)CN[C]=O + C[O]       4.321
amino            COC(=O)NCN             C[O] + NCN[C]=O             4.321
methoxy          COCNC(=O)OC            COCN[C]=O + C[O]            4.329
formyl           COC(=O)NCC=O           C[O] + O=[C]NCC=O           4.331
hydroxymethyl    COC(=O)NCCO            C[O] + O=[C]NCCO            4.336
acetamido        COC(=O)NCNC(C)=O       C[O] + CC(=O)NCN[C]=O       4.352
acetoxy          COC(=O)NCOC(C)=O       C[O] + CC(=O)OCN[C]=O       4.361
mercapto         COC(=O)NCS             C[O] + O=[C]NCS             4.367
trifluoromethyl  COC(=O)NCC(F)(F)F      C[O] + O=[C]NCC(F)(F)F      4.371
hydroxy          COC(=O)NCO             C[O] + O=[C]NCO             4.382
fluoro           COC(=O)NCF             C[O] + O=[C]NCF             4.382
nitro            COC(=O)NC[N+](=O)[O-]  C[O] + O=[C]NC[N+](=O)[O-]  4.451

Hydrogenation of the C=N bond with [H][H]

substituent                molecule                    product                    reaction enthalpy (eV)
methylsulfonyl             CS(=O)(=O)C1=NCCO1          CS(=O)(=O)C1NCCO1          -0.898
trifluoromethoxy           FC(F)(F)OC1=NCCO1           FC(F)(F)OC1NCCO1           -0.834
cyanomethyl                N#CCC1=NCCO1                N#CCC1NCCO1                -0.598
methoxymethyl              COCC1=NCCO1                 COCC1NCCO1                 -0.568
propargyl                  C#CCC1=NCCO1                C#CCC1NCCO1                -0.565
formyl                     O=CC1=NCCO1                 O=CC1NCCO1                 -0.539
hydroxy                    OC1=NCCO1                   OC1NCCO1                   -0.483
carboxymethyl              O=C(O)CC1=NCCO1             O=C(O)CC1NCCO1             -0.469
ethynyl                    C#CC1=NCCO1                 C#CC1NCCO1                 -0.459
aminomethyl                NCC1=NCCO1                  NCC1NCCO1                  -0.452
dimethylphosphino          CP(C)C1=NCCO1               CP(C)C1NCCO1               -0.422
2-furyl                    c1coc(C2=NCCO2)c1           c1coc(C2NCCO2)c1           -0.416
2-hydroxyethyl             OCCC1=NCCO1                 OCCC1NCCO1                 -0.394
4-cyanophenyl              N#Cc1ccc(C2=NCCO2)cc1       N#Cc1ccc(C2NCCO2)cc1       -0.363
4-(trifluoromethyl)phenyl  FC(F)(F)c1ccc(C2=NCCO2)cc1  FC(F)(F)c1ccc(C2NCCO2)cc1  -0.357
silyl                      [SiH3]C1=NCCO1              [SiH3]C1NCCO1              -0.357
4-chlorophenyl             Clc1ccc(C2=NCCO2)cc1        Clc1ccc(C2NCCO2)cc1        -0.337
dimethylamino              CN(C)C1=NCCO1               CN(C)C1NCCO1               -0.334
4-methylphenyl             Cc1ccc(C2=NCCO2)cc1         Cc1ccc(C2NCCO2)cc1         -0.317
4-aminophenyl              Nc1ccc(C2=NCCO2)cc1         Nc1ccc(C2NCCO2)cc1         -0.288